Reaction enthalpies from bond strengths (computed, gas phase, 298.15 K, bond dissociation enthalpies in kJ/mol, ±2 kJ/mol)

CC(C)c1ccc(C=O)o1 + Cl → CC(CCl)c1ccc(C=O)o1 + [H][H]
Broken: C-H in CC(C)c1ccc(C=O)o1 427, Cl-H in Cl 431
Formed: C-Cl in CC(CCl)c1ccc(C=O)o1 355, H-H in [H][H] 435
ΔH = 858 - 790 = 68 kJ/mol

CCc1ccc(C(C)=O)o1 + ClCl → Cl + CCc1oc(C(C)=O)cc1Cl
Broken: H-C in CCc1ccc(C(C)=O)o1 502, Cl-Cl in ClCl 242
Formed: H-Cl in Cl 431, C-Cl in CCc1oc(C(C)=O)cc1Cl 423
ΔH = 744 - 854 = -110 kJ/mol

CCc1ccc(F)o1 + F → FCc1ccc(F)o1 + C
Broken: C-C in CCc1ccc(F)o1 311, F-H in F 570
Formed: C-F in FCc1ccc(F)o1 389, C-H in C 438
ΔH = 881 - 827 = 54 kJ/mol

CCc1ccc(SC)o1 + C → CCC + CSc1ccco1
Broken: C-C in CCc1ccc(SC)o1 466, C-H in C 438
Formed: C-C in CCC 372, C-H in CSc1ccco1 498
ΔH = 904 - 870 = 34 kJ/mol